Vibrations of CC(=O)O/C=C(\Cc1ccccc1)C1CC1, C14H16O2 (calculated, gas phase, harmonic)

Harmonic vibrations (cm^-1): 20, 27, 28, 59, 60, 77, 96, 111, 179, 203, 235, 273, 355, 362, 410, 412, 436, 487, 506, 556, 599, 627, 637, 667, 711, 744, 776, 809, 828, 842, 858, 878, 916, 925, 932, 952, 974, 987, 1004, 1012, 1019, 1050, 1055, 1070, 1079, 1084, 1099, 1132, 1153, 1167, 1174, 1198, 1202, 1223, 1228, 1264, 1271, 1315, 1337, 1354, 1366, 1410, 1426, 1472, 1480, 1485, 1487, 1490, 1514, 1532, 1633, 1652, 1731, 1814, 3043, 3066, 3105, 3135, 3141, 3146, 3155, 3169, 3171, 3184, 3185, 3194, 3206, 3234, 3244, 3248
Zero-point energy: 7.263 eV
Entropy at 298.15 K (vibrations below 60 cm^-1 counted as 60): 535.0 J/(mol K)
Rotational constants (GHz): 0.766, 0.331, 0.263